Calculated positions (Å), relaxed molecules. Atoms in no particular order

C1: at (1.752, -0.608, -0.166)
H2: at (-0.430, 0.444, 0.403)
H3: at (2.706, -4.051, 1.287)
C4: at (-2.339, 1.831, 1.967)
H5: at (-2.669, 2.409, 2.816)
H6: at (-2.587, 3.412, 0.613)
H7: at (-2.070, -0.628, -1.804)
H8: at (4.133, -2.080, 1.749)
C9: at (-1.856, 1.645, -0.483)
C10: at (0.925, -1.708, -0.420)
H11: at (1.520, 0.351, -0.611)
C12: at (-0.291, -1.596, -1.241)
F13: at (0.209, 2.798, -0.662)
C14: at (2.896, -0.740, 0.613)
C15: at (-0.932, 2.537, -1.313)
H16: at (-0.492, -2.390, -1.947)
H17: at (-2.062, 0.799, 2.129)
F18: at (-0.605, 1.956, -2.469)
C19: at (-2.293, 2.380, 0.756)
C20: at (-1.211, -0.622, -1.144)
C21: at (2.441, -3.083, 0.885)
F22: at (-1.508, 3.710, -1.603)
C23: at (1.296, -2.949, 0.110)
N24: at (-1.244, 0.383, -0.190)
H25: at (-2.725, 1.466, -1.123)
C26: at (3.243, -1.977, 1.146)
H27: at (3.523, 0.122, 0.793)
H28: at (0.673, -3.812, -0.087)

Bonds of each atom but hydrogen, with their lengths:
C1: C10 1.399, H11 1.082, C14 1.390
C4: H5 1.079, H17 1.081, C19 1.330
C9: C15 1.529, C19 1.505, N24 1.433, H25 1.094
C10: C1 1.399, C12 1.471, C23 1.400
C12: C10 1.471, H16 1.081, C20 1.343
F13: C15 1.339
C14: C1 1.390, C26 1.391, H27 1.081
C15: C9 1.529, F13 1.339, F18 1.334, F22 1.339
F18: C15 1.334
C19: C4 1.330, H6 1.083, C9 1.505
C20: H7 1.083, C12 1.343, N24 1.386
C21: H3 1.081, C23 1.389, C26 1.391
F22: C15 1.339
C23: C10 1.400, C21 1.389, H28 1.082
N24: H2 1.009, C9 1.433, C20 1.386
C26: H8 1.080, C14 1.391, C21 1.391

Double bonds: C4=C19, C12=C20
Aromatic bonds: C1:C10, C1:C14, C10:C23, C14:C26, C21:C23, C21:C26

SMILES: C=C[C@H](N/C=C\c1ccccc1)C(F)(F)F

Atoms in the order of the SMILES: C4, C19, C9, N24, C20, C12, C10, C1, C14, C26, C21, C23, C15, F13, F18, F22


H1: at (-0.855, -1.022, 1.590)
C2: at (-0.732, 0.060, 1.624)
H3: at (-2.393, 1.754, -0.382)
H4: at (-0.005, 0.319, 2.391)
H5: at (-2.529, -0.018, -0.347)
H6: at (2.113, 0.574, -0.208)
Br7: at (2.711, -0.062, -3.086)
H8: at (-2.027, 1.764, 2.097)
Cl9: at (-0.563, -1.776, -1.106)
C10: at (2.522, -1.114, -1.456)
H11: at (-0.019, 1.599, 0.268)
C12: at (-2.045, 0.846, 0.105)
H13: at (-2.938, 0.244, 2.096)
C14: at (0.226, -0.176, -0.836)
C15: at (-0.521, 0.630, 0.204)
H16: at (2.086, -2.059, -1.763)
C17: at (-2.103, 0.775, 1.648)
H18: at (0.178, 0.319, -1.805)
C19: at (1.672, -0.400, -0.430)
H20: at (1.689, -0.988, 0.492)
H21: at (3.533, -1.271, -1.096)

Bonds of each atom but hydrogen, with their lengths:
C2: H1 1.089, H4 1.088, C15 1.545, C17 1.546
Br7: C10 1.949
Cl9: C14 1.804
C10: Br7 1.949, H16 1.085, C19 1.512, H21 1.085
C12: H3 1.088, H5 1.089, C15 1.542, C17 1.546
C14: Cl9 1.804, C15 1.513, H18 1.089, C19 1.519
C15: C2 1.545, H11 1.093, C12 1.542, C14 1.513
C17: C2 1.546, H8 1.089, C12 1.546, H13 1.086
C19: H6 1.092, C10 1.512, C14 1.519, H20 1.094

SMILES: Cl[C@H](CCBr)C1CCC1

Atoms in the order of the SMILES: Cl9, C14, C19, C10, Br7, C15, C2, C17, C12


H1: at (0.791, 2.776, 2.023)
H2: at (-1.325, 1.296, -2.003)
H3: at (-1.391, -0.481, -3.738)
H4: at (-0.333, -2.680, -3.297)
H5: at (1.091, 2.518, 4.613)
H6: at (0.904, -1.298, 0.568)
H7: at (-0.628, -0.003, 1.961)
C8: at (0.330, -2.126, -1.334)
O9: at (1.352, 0.731, 2.014)
S10: at (0.016, 1.864, 4.162)
C11: at (0.005, 0.795, 1.586)
C12: at (-0.229, 0.092, -0.621)
C13: at (-0.304, -1.902, -2.549)
C14: at (0.379, -1.129, -0.361)
O15: at (-0.228, 1.137, 0.277)
C16: at (0.530, 1.824, 2.465)
C17: at (-0.865, 0.333, -1.835)
C18: at (-0.896, -0.667, -2.796)
H19: at (0.801, -3.077, -1.135)

Bonds of each atom but hydrogen, with their lengths:
C8: C13 1.389, C14 1.394, H19 1.080
O9: C11 1.415, C16 1.440
S10: H5 1.337, C16 1.774
C11: H7 1.085, O9 1.415, O15 1.373, C16 1.452
C12: C14 1.389, O15 1.378, C17 1.392
C13: H4 1.080, C8 1.389, C18 1.392
C14: H6 1.080, C8 1.394, C12 1.389
O15: C11 1.373, C12 1.378
C16: H1 1.082, O9 1.440, S10 1.774, C11 1.452
C17: H2 1.080, C12 1.392, C18 1.387
C18: H3 1.080, C13 1.392, C17 1.387

Aromatic bonds: C8:C13, C8:C14, C12:C14, C12:C17, C13:C18, C17:C18

SMILES: S[C@H]1O[C@@H]1Oc1ccccc1

Atoms in the order of the SMILES: S10, C16, O9, C11, O15, C12, C14, C8, C13, C18, C17